## Geometry of C=C(C)[C@H]1C=C[C@H](C(F)(F)F)C=C1, C10H11F3 (computed, isolated molecules, Å, at the energy minimum)

Rotational constants (GHz): 2.042, 0.410, 0.400

24
C=C(C)[C@H]1C=C[C@H](C(F)(F)F)C=C1 C10H11F3
H -0.9336 -1.6799 1.7740
F 1.0384 0.2972 3.4248
H -0.5046 -1.4512 -2.0226
H 1.1414 2.2406 -2.8256
F 0.7911 -1.8314 3.6419
C 0.4461 1.4375 -3.0301
H -1.8307 0.7055 1.9575
C -0.9859 0.4087 1.3502
H -1.2251 -0.5408 -3.3587
C 1.2588 -0.4035 -0.1650
F -0.8647 -0.5093 4.0308
C 0.0201 0.6268 -2.0599
H -1.8462 -0.3676 -1.7103
C -0.2468 -0.8263 1.7743
C -0.6463 1.1295 0.2836
C 0.5005 0.8060 -0.6299
H 2.1185 -0.6882 -0.7597
C 0.9321 -1.1343 0.8989
H 1.1865 1.6596 -0.6341
H 0.1093 1.3167 -4.0506
C 0.1872 -0.7100 3.2249
H 1.5271 -1.9974 1.1664
H -1.2298 2.0061 0.0286
C -0.9433 -0.4943 -2.3094